Geometry (calculated, gas phase, Å, at the energy minimum)

33
C14H17NO
H -2.7208 2.7411 3.6590
C -0.4071 2.5932 0.5728
H 0.8646 -3.5655 -0.4252
C 1.0091 -1.6830 -1.5844
C 1.0078 -1.7916 0.8607
H 2.6159 -0.3918 -0.9193
H 2.7641 0.2672 1.5019
H 1.2302 0.4905 -1.5770
C 1.5254 -0.3694 -0.9800
H 0.4163 -2.0069 1.7493
C -0.1414 -1.4786 -2.5515
H -0.0994 -0.0015 0.3916
H -0.4244 1.8314 3.8705
C 0.5122 -2.5370 -0.3788
C -1.6873 3.1232 0.4586
O -0.7271 -0.4226 -2.6469
C -0.5343 -2.6817 -3.3708
C -2.5287 3.1728 1.5642
H -3.5242 3.5825 1.4724
C 1.7271 0.5719 1.3459
H 0.2289 -2.8502 -4.1323
N 1.3551 1.6175 1.9694
C 0.9419 -0.3219 0.4382
H -2.0268 3.4917 -0.4991
H 2.0466 -2.0591 1.0734
C 0.0414 2.1095 1.8018
H -0.5751 -3.5772 -2.7515
H 0.2500 2.5555 -0.2856
H -1.4917 -2.5107 -3.8527
C -0.7929 2.1830 2.9170
H 1.8001 -2.2167 -2.1143
C -2.0761 2.6994 2.7922
H -0.5795 -2.5653 -0.3692
SMILES: CC(=O)[C@@H]1CC[C@@H](/C=N\c2ccccc2)C1

33
C14H17NO
C -1.5710 1.3304 -0.3988
C 1.6033 -3.9922 -3.1999
C 0.4433 1.6223 0.9052
H -0.0498 -1.0393 0.0441
H 2.5490 -4.6797 -0.0218
H -2.0408 1.3120 -1.3806
H -2.5497 3.8023 2.9501
H -1.2612 3.5801 4.1202
H 0.5563 0.7889 1.5994
H -0.2419 3.5654 1.6831
N 1.0194 -0.6787 -1.6932
O -1.3981 0.8504 2.9124
H -1.3937 3.4789 -0.3846
H 0.9334 -2.0624 -3.8888
C 2.1790 -4.1190 -0.8686
H 1.9504 -2.2980 0.2522
C 1.3633 -2.0454 -1.7967
C 0.3175 -0.3161 -0.6953
H -2.7137 2.5654 4.2297
C 1.2721 -2.6527 -3.0493
H -2.6887 2.9001 0.6588
H 1.4086 2.1142 0.8082
C -1.3489 2.0365 2.6668
H 0.3660 1.7034 -1.2715
C -1.6829 2.6803 0.2998
C 1.8335 -2.7813 -0.7083
H -2.0303 0.5546 0.2183
H 2.3252 -5.7707 -2.2328
C 2.0575 -4.7311 -2.1107
C -2.0273 3.0554 3.5466
C -0.6386 2.5793 1.4400
C -0.0571 1.1061 -0.4629
H 1.5157 -4.4591 -4.1710
SMILES: CC(=O)[C@@H]1CC[C@H](/C=N/c2ccccc2)C1

29
C12H13NO3
C -3.0923 -1.7288 2.4986
C 1.8529 0.6499 -1.6404
N -2.2582 -0.0657 -0.7804
H 1.9307 0.8139 -2.7037
H 4.1687 1.0032 -3.1254
C -3.0329 -1.5273 1.0149
H -2.2707 -1.3583 3.0920
H 3.3705 2.5807 -2.9054
H -3.4794 -2.2920 0.3939
C 0.7156 0.0284 -1.1340
H -0.0474 -0.2869 -1.8320
C -3.9880 -0.7113 1.8513
H 1.5363 -0.0323 2.1421
C -1.8732 -0.8453 0.4091
H 5.1217 2.4246 -2.6472
O -2.2146 1.1511 -0.7079
H -5.0403 -0.9312 1.7645
H -3.7402 0.3293 1.9968
C -0.6036 -0.8642 0.8186
H -0.4253 -1.4390 1.7199
H -3.5344 -2.6466 2.8527
O -2.6353 -0.7047 -1.7549
C 1.6189 0.1625 1.0807
C 4.1644 1.9259 -2.5433
O 4.0143 1.6574 -1.1616
H 3.5525 1.0894 1.2507
C 2.7491 0.7890 0.5940
C 0.5698 -0.2129 0.2305
C 2.8703 1.0413 -0.7739
SMILES: COc1ccc(/C=C(/C2CC2)[N+](=O)[O-])cc1